## Electron affinities of radicals (computed, gas phase, 298.15 K, from a machine-learned potential, ±0.018 eV)

radical: anion, electron affinity (eV)
CC(C)(F)C[NH]: CC(C)(F)C[NH-], 1.008
CCC(C)([NH])O: CCC(C)([NH-])O, 1.429
CCC(C)(N)[O]: CCC(C)(N)[O-], 2.102